Conformers (computed, gas phase, atoms numbered as in the SMILES, hydrogens last, from a machine-learned potential, ±0.1 kcal/mol):

CN[C@@]1(F)[C@H](CNc2c(C(=O)O)csc2OC)CC[C@H]1C:

{"conformer": "1", "shape": "C1-N2-C3-F4 58°; C3-C5-C6-N7 55°; C5-C6-N7-C8 108°; C6-N7-C8-C9 141°; C8-C9-C10-O11 1°; hydrogen bond N7-H···O11 2.02 Å", "energy_above_the_lowest_kcal_per_mol": 0.00}
{"conformer": "2", "shape": "C1-N2-C3-F4 -56°; C3-C5-C6-N7 69°; C5-C6-N7-C8 170°; C6-N7-C8-C9 131°; C8-C9-C10-O11 -175°", "energy_above_the_lowest_kcal_per_mol": 3.01}
{"conformer": "3", "shape": "C1-N2-C3-F4 55°; C3-C5-C6-N7 -74°; C5-C6-N7-C8 -168°; C6-N7-C8-C9 -155°; C8-C9-C10-O11 0°; hydrogen bond N7-H···O11 2.04 Å", "energy_above_the_lowest_kcal_per_mol": 3.57}
{"conformer": "4", "shape": "C1-N2-C3-F4 58°; C3-C5-C6-N7 179°; C5-C6-N7-C8 -175°; C6-N7-C8-C9 -126°; C8-C9-C10-O11 178°", "energy_above_the_lowest_kcal_per_mol": 4.20}
{"conformer": "5", "shape": "C1-N2-C3-F4 -60°; C3-C5-C6-N7 175°; C5-C6-N7-C8 -180°; C6-N7-C8-C9 127°; C8-C9-C10-O11 -178°", "energy_above_the_lowest_kcal_per_mol": 4.51}

CN[C@@]1(F)C[C@@H]2NCC[C@@]2(C)CN1:

{"conformer": "1", "shape": "C1-N2-C3-F4 57°; N2 on C3 axial; F4 on C3 equatorial; N7 on C6 equatorial; C9 on C10 equatorial; C11 on C10 axial", "energy_above_the_lowest_kcal_per_mol": 0.00}
{"conformer": "2", "shape": "C1-N2-C3-F4 -62°; N2 on C3 axial; F4 on C3 equatorial; N7 on C6 equatorial; C9 on C10 equatorial; C11 on C10 axial", "energy_above_the_lowest_kcal_per_mol": 0.03}
{"conformer": "3", "shape": "C1-N2-C3-F4 -60°", "energy_above_the_lowest_kcal_per_mol": 4.75}

CN[C@@]1(F)C[C@H]2NCC[C@@]2(C)CN1:

{"conformer": "1", "shape": "C1-N2-C3-F4 67°", "energy_above_the_lowest_kcal_per_mol": 0.00}
{"conformer": "2", "shape": "C1-N2-C3-F4 -58°; N2 on C3 equatorial; F4 on C3 axial; N7 on C6 equatorial; C9 on C10 axial; C11 on C10 equatorial", "energy_above_the_lowest_kcal_per_mol": 1.11}
{"conformer": "3", "shape": "C1-N2-C3-F4 64°; N2 on C3 equatorial; F4 on C3 axial; N7 on C6 equatorial; C9 on C10 axial; C11 on C10 equatorial", "energy_above_the_lowest_kcal_per_mol": 1.23}
{"conformer": "4", "shape": "C1-N2-C3-F4 -172°; N2 on C3 equatorial; F4 on C3 axial; N7 on C6 equatorial; C9 on C10 axial; C11 on C10 equatorial", "energy_above_the_lowest_kcal_per_mol": 1.94}
{"conformer": "5", "shape": "C1-N2-C3-F4 -64°", "energy_above_the_lowest_kcal_per_mol": 2.91}